Calculated bond strengths (gas phase, 298.15 K, from a machine-learned potential, ±2 kJ/mol)

Oc1cc2ccc(-c3ccccc3)cc2o1:

bond	radicals formed	bond dissociation enthalpy (kJ/mol)
O-H	[O]c1cc2ccc(-c3ccccc3)cc2o1 + [H]	281.5
C-H	Oc1cc2ccc(-c3[c]cccc3)cc2o1 + [H]	470.2
C-H	Oc1cc2ccc(-c3c[c]ccc3)cc2o1 + [H]	470.7
C-H	Oc1cc2c[c]c(-c3ccccc3)cc2o1 + [H]	472.3
C-H	Oc1cc2ccc(-c3cc[c]cc3)cc2o1 + [H]	472.6
C-H	Oc1cc2[c]cc(-c3ccccc3)cc2o1 + [H]	474.9
C-H	Oc1cc2ccc(-c3ccccc3)[c]c2o1 + [H]	480.9
C-C	Oc1cc2cc[c]cc2o1 + [c]1ccccc1	495.8
C-O	[OH] + [c]1cc2ccc(-c3ccccc3)cc2o1	500.0
C-H	Oc1[c]c2ccc(-c3ccccc3)cc2o1 + [H]	509.8

CC(=O)NC1CN(C2CC2)CCO1:

bond	radicals formed	bond dissociation enthalpy (kJ/mol)
C-C	[CH3] + O=[C]NC1CN(C2CC2)CCO1	367.6
C-N	CC(=O)NC1C[N]CCO1 + [CH]1CC1	387.1
C-H	CC(=O)NC1[CH]N(C2CC2)CCO1 + [H]	390.6
C-H	CC(=O)NC1CN(C2CC2)[CH]CO1 + [H]	395.5
C-N	C[C]=O + [NH]C1CN(C2CC2)CCO1	400.1
C-H	CC(=O)NC1CN(C2CC2)C[CH]O1 + [H]	403.0
C-H	CC(=O)N[C]1CN(C2CC2)CCO1 + [H]	405.3
C-N	CC([NH])=O + [CH]1CN(C2CC2)CCO1	407.9
C-H	[CH2]C(=O)NC1CN(C2CC2)CCO1 + [H]	411.6
C-H	CC(=O)NC1CN([C]2CC2)CCO1 + [H]	421.0
N-H	CC(=O)[N]C1CN(C2CC2)CCO1 + [H]	455.9
C-H	CC(=O)NC1CN(C2[CH]C2)CCO1 + [H]	458.7

C=CCCC:

bond	radicals formed	bond dissociation enthalpy (kJ/mol)
C-C	[CH2]C=C + [CH2]C	310.0
C-H	C=C[CH]CC + [H]	357.9
C-C	[CH2]CC=C + [CH3]	375.2
C-H	C=CC[CH]C + [H]	414.2
C-C	[CH]=C + [CH2]CC	419.2
C-H	[CH2]CCC=C + [H]	424.7
C-H	C=[C]CCC + [H]	450.1
C-H	[CH]=CCCC + [H]	464.8

O=CC1CCCOC1:

bond	radicals formed	bond dissociation enthalpy (kJ/mol)
C-C	[CH]=O + [CH]1CCCOC1	349.7
C-H	O=C[C]1CCCOC1 + [H]	371.9
C-H	O=[C]C1CCCOC1 + [H]	374.6
C-H	O=CC1[CH]OCCC1 + [H]	400.5
C-H	O=CC1CC[CH]OC1 + [H]	404.5
C-H	O=CC1[CH]CCOC1 + [H]	417.7
C-H	O=CC1C[CH]COC1 + [H]	420.5

NC(=O)C(CO)NC(=O)c1ccccc1:

bond	radicals formed	bond dissociation enthalpy (kJ/mol)
C-C	NC(=O)[CH]NC(=O)c1ccccc1 + [CH2]O	324.3
C-C	N[C]=O + O=C(N[CH]CO)c1ccccc1	361.7
C-H	NC(=O)[C](CO)NC(=O)c1ccccc1 + [H]	369.2
C-H	NC(=O)C([CH]O)NC(=O)c1ccccc1 + [H]	400.8
C-N	NC(=O)[CH]CO + [NH]C(=O)c1ccccc1	402.0
C-O	[CH2]C(NC(=O)c1ccccc1)C(N)=O + [OH]	419.2
C-N	[NH]C(CO)C(N)=O + O=[C]c1ccccc1	421.3
C-C	NC(=O)C(CO)N[C]=O + [c]1ccccc1	434.4
C-N	[NH2] + O=[C]C(CO)NC(=O)c1ccccc1	444.3
O-H	NC(=O)C(C[O])NC(=O)c1ccccc1 + [H]	453.4
N-H	NC(=O)C(CO)[N]C(=O)c1ccccc1 + [H]	457.8
C-H	NC(=O)C(CO)NC(=O)c1[c]cccc1 + [H]	465.6
C-H	NC(=O)C(CO)NC(=O)c1c[c]ccc1 + [H]	472.5
C-H	NC(=O)C(CO)NC(=O)c1cc[c]cc1 + [H]	472.6
N-H	[NH]C(=O)C(CO)NC(=O)c1ccccc1 + [H]	486.4

N#CCC(N)(C#N)C1CC1:

bond	radicals formed	bond dissociation enthalpy (kJ/mol)
C-C	[CH2]C#N + N#C[C](N)C1CC1	274.4
C-N	N#CC[C](C#N)C1CC1 + [NH2]	322.7
C-C	N#CC[C](N)C#N + [CH]1CC1	354.5
C-H	N#C[CH]C(N)(C#N)C1CC1 + [H]	401.2
N-H	N#CCC([NH])(C#N)C1CC1 + [H]	435.2
C-H	N#CCC(N)(C#N)[C]1CC1 + [H]	453.8
C-C	N#CC[C](N)C1CC1 + [C]#N	455.6
C-H	N#CCC(N)(C#N)C1[CH]C1 + [H]	458.3
C-C	[C]#N + [CH2]C(N)(C#N)C1CC1	505.2

CS(=O)(=O)N1CCC(Cl)C1:

bond	radicals formed	bond dissociation enthalpy (kJ/mol)
N-S	C[S](=O)=O + ClC1CC[N]C1	292.3
C-S	[CH3] + O=[S](=O)N1CCC(Cl)C1	309.7
C-Cl	CS(=O)(=O)N1C[CH]CC1 + [Cl]	352.6
C-H	CS(=O)(=O)N1[CH]C(Cl)CC1 + [H]	377.2
C-H	CS(=O)(=O)N1[CH]CC(Cl)C1 + [H]	391.3
C-H	CS(=O)(=O)N1CC[C](Cl)C1 + [H]	410.4
C-H	CS(=O)(=O)N1C[CH]C(Cl)C1 + [H]	413.3
C-H	[CH2]S(=O)(=O)N1CCC(Cl)C1 + [H]	432.9

C=CC=CC(=O)CCl:

bond	radicals formed	bond dissociation enthalpy (kJ/mol)
C-Cl	[CH2]C(=O)C=CC=C + [Cl]	316.1
C-C	C=CC=C[C]=O + [CH2]Cl	331.5
C-H	C=CC=CC(=O)[CH]Cl + [H]	373.7
C-H	C=[C]C=CC(=O)CCl + [H]	405.6
C-C	[CH]=CC=C + O=[C]CCl	408.1
C-H	C=C[C]=CC(=O)CCl + [H]	426.1
C-H	C=CC=[C]C(=O)CCl + [H]	462.3
C-H	[CH]=CC=CC(=O)CCl + [H]	469.3
C-C	[CH]=C + [CH]=CC(=O)CCl	491.3